Computed bonds broken and formed (gas phase, 298.15 K, bond dissociation enthalpies in kJ/mol, ±3 kJ/mol)

[N-]=[N+]=NCc1ccc(C(F)(F)F)cc1 + C (methane) → CN=[N+]=[N-] (methyl azide) + Cc1ccc(C(F)(F)F)cc1: ΔH 11 kJ/mol
  broken: N-C in [N-]=[N+]=NCc1ccc(C(F)(F)F)cc1 246, C-H in C (methane) 438
  formed: N-C in CN=[N+]=[N-] (methyl azide) 297, C-H in Cc1ccc(C(F)(F)F)cc1 376